Calculated enthalpies of isomers of C3H3BrF2S (isolated molecules, 298.15 K, ±0.014 eV)

| isomer | relative enthalpy (eV) |
| --- | --- |
| FC(F)CC(=S)Br | 0.000 |
| FC(F)C(=S)CBr | 0.270 |